# Isomers (calculated, gas phase, 298.15 K)

## C7H13F (±0.8 kJ/mol)

isomer: enthalpy above the lowest of these (kJ/mol)
CC[C@@H]1CCC[C@@H]1F: 0
CC[C@@H]1CCC[C@H]1F: 4

## C16H16 (±1.1 kJ/mol)

CC#C/C=C/C=C/C=C/c1ccc(C)cc1: 0
CC#C/C=C/C=C\C=C\c1ccc(C)cc1: 6
CC#C/C=C/C=C/C=C\c1ccc(C)cc1: 10
CC#C/C=C/C=C\C=C/c1ccc(C)cc1: 16

## C10H9ClN2O (±3 kJ/mol)

N#C[C@@H](Cc1ccc(Cl)cc1)C(N)=O: 0
N#C[C@@](N)(C=O)Cc1ccc(Cl)cc1: 106
N#Cc1ccc(/C(CCCl)=N/O)cc1: 200
N#Cc1ccc(C/C(CCl)=N\O)cc1: 202
N#CC/C(Cc1ccc(Cl)cc1)=N\O: 204

## C9H13NO2 (±0.9 kJ/mol)

CC(=O)O[C@@H]1CCC[C@@H](C#N)C1: 0
CC(=O)O[C@@H]1CCC[C@H](C#N)C1: 1

## C8H12 (±1.5 kJ/mol)

C1=C(C2CC2)CCC1: 0
C=C/C=C/C=C/CC: 6
C=C[C@@H]1C[C@@H]1C(=C)C: 57
C=C/C=C/CC1CC1: 59
C=C[C@@H]1C[C@H]1/C=C/C: 62
C=CCC(=C)C1CC1: 73
CC#C[C@@H]1CC[C@H]1C: 87
C#CCC[C@@H](C)C=C: 92
C=C(C1CC1)C1CC1: 97
C#C[C@@H]1CC[C@H]1CC: 103
C#CCCC1CCC1: 115
C[C@@H]1[C@@H]2[C@H](C3CC3)[C@H]12: 187

## C17H26N2S (±1.3 kJ/mol)

CS[C@@H]1CC[C@@H]2CC[C@H](Cc3cccnn3)CC[C@H]2C1: 0
CS[C@@H]1CC[C@@H]2CC[C@H](Cc3cccnn3)CC[C@@H]2C1: 9
CS[C@@H]1CC[C@@H]2CC[C@@H](Cc3cccnn3)CC[C@H]2C1: 9
CS[C@@H]1CC[C@@H]2CC[C@@H](Cc3cccnn3)CC[C@@H]2C1: 15

## C4H5BN2O3S (±0.9 kJ/mol)

O/N=C\OB(O)c1cscn1: 0
O/N=C/OB(O)c1cscn1: 6

## C15H22N2S (±1.2 kJ/mol)

CN(C)c1cnc2c(c1)SC[C@@H]1CCCCC[C@H]21: 0
CN(C)c1cnc2c(c1)SC[C@@H]1CCCCC[C@@H]21: 2